**Isomers (computed, isolated molecules, 298.15 K)**

C8H16N2O (±0.9 kJ/mol):

isomer	relative enthalpy (kJ/mol)
CC(=O)N[C@H]1N[C@@H]1C(C)(C)C	0
CC(=O)N[C@H]1N[C@H]1C(C)(C)C	6

C9H17NO3 (±1 kJ/mol):

isomer	relative enthalpy (kJ/mol)
CO/C(CCC(=O)O)=N/CC(C)C	0
CO/C(CCC(=O)O)=N\CC(C)C	10

C11H14O2S (±3 kJ/mol):

isomer	relative enthalpy (kJ/mol)
C[C@H](CS)OC(=O)Cc1ccccc1	0
C[C@H](Cc1ccccc1)OC(=O)CS	9
CSCOC(=O)CCc1ccccc1	22
CC(C)CC(=O)C(=O)Cc1cccs1	77
Cc1ccc([C@H](O)/C=C/[S@](C)=O)cc1	175
Cc1ccc(/C=C\OC[S@](C)=O)cc1	206
C=C[C@H](CCO)O/C=C/c1cccs1	221
C=C[C@H](O/C=C/COC)c1cccs1	283

C8H9NO2 (±0.9 kJ/mol):

isomer	relative enthalpy (kJ/mol)
CC(=O)N/C=C\c1ccco1	0
CC(=O)N/C=C/c1ccco1	12

C16H31N3Si (±1.3 kJ/mol):

isomer	relative enthalpy (kJ/mol)
C[Si](C)(C)N1CC[C@H]2N[C@@H](/N=C/C3CCC3)CC[C@H]2C1	0
C[Si](C)(C)N1CC[C@H]2N[C@H](/N=C/C3CCC3)CC[C@H]2C1	1
C[Si](C)(C)N1CC[C@H]2N[C@H](/N=C\C3CCC3)CC[C@@H]2C1	2
C[Si](C)(C)N1CC[C@H]2N[C@H](/N=C\C3CCC3)CC[C@H]2C1	12

C6H12N2OS (±0.8 kJ/mol):

isomer	relative enthalpy (kJ/mol)
NC(=O)[C@H]1CCC[C@@H](S)N1	0
NC(=O)[C@H]1CCC[C@H](S)N1	3

C12H13FN2O (±1.1 kJ/mol):

isomer	relative enthalpy (kJ/mol)
C=C[C@H](N/C=C/c1ccc(F)cc1)C(N)=O	0
C=C[C@H](N/C=C\c1ccc(F)cc1)C(N)=O	4

C4H5NO3 (±0.8 kJ/mol):

isomer	relative enthalpy (kJ/mol)
O=CC/C=C\[N+](=O)[O-]	0
O=CC/C=C/[N+](=O)[O-]	0